Bonds broken and formed (calculated, isolated molecules, 298.15 K, bond dissociation enthalpies in kJ/mol, from a machine-learned potential, ±2 kJ/mol)

O=Cc1csc(-c2ccccc2)n1 + CCl (chloromethane) -> Cc1ccccc1 (toluene) + O=Cc1csc(Cl)n1
Broken: C-C in O=Cc1csc(-c2ccccc2)n1 502.6, C-Cl in CCl (chloromethane) 349.7
Formed: C-C in Cc1ccccc1 (toluene) 431.1, C-Cl in O=Cc1csc(Cl)n1 390.0
ΔH = 852.3 - 821.1 = 31.2 kJ/mol

CC(C=O)N=[N+]=[N-] + ClCl (chlorine) -> CC(Cl)(C=O)N=[N+]=[N-] + Cl (hydrogen chloride)
Broken: C-H in CC(C=O)N=[N+]=[N-] 321.5, Cl-Cl in ClCl (chlorine) 242.0
Formed: C-Cl in CC(Cl)(C=O)N=[N+]=[N-] 262.6, H-Cl in Cl (hydrogen chloride) 431.1
ΔH = 563.5 - 693.7 = -130.2 kJ/mol